Acidities (computed, isolated molecules, 298.15 K, ±0.5 kcal/mol)

**COCNC(=O)C(N)O**

| ion formed | atom | deprotonation enthalpy (kcal/mol) |
| --- | --- | --- |
| COC[N-]C(=O)C(N)O | N | 349.3 |
| COCNC(=O)C(N)[O-] | O | 357.1 |
| COCNC(=O)C([NH-])O | N | 372.8 |
| COCNC(=O)[C-](N)O | C | 373.6 |

**CPc1ccc(N)cc1**

| ion formed | atom | deprotonation enthalpy (kcal/mol) |
| --- | --- | --- |
| CPc1ccc([NH-])cc1 | N | 359.4 |

**C=COCS(C)=O**

| ion formed | atom | deprotonation enthalpy (kcal/mol) |
| --- | --- | --- |
| C=COCS([CH2-])=O | C | 367.2 |
| C=CO[CH-]S(C)=O | C | 370.4 |

**CCCC(=O)B(O)O**

| ion formed | atom | deprotonation enthalpy (kcal/mol) |
| --- | --- | --- |
| CCCC(=O)B([O-])O | O | 349.0 |
| CC[CH-]C(=O)B(O)O | C | 352.4 |

**OCCC1CCCOC1**

| ion formed | atom | deprotonation enthalpy (kcal/mol) |
| --- | --- | --- |
| [O-]CCC1CCCOC1 | O | 371.6 |

**CCOC(=O)NCSC**

| ion formed | atom | deprotonation enthalpy (kcal/mol) |
| --- | --- | --- |
| CCOC(=O)[N-]CSC | N | 354.3 |